One bond to hydrogen stretched or pressed: computed positions (Å) and forces (eV/Å, ±0.009); atoms in the order of the SMILES, hydrogens last

| molecule | bond | relaxed length (Å) | length (Å) | force on H, away from its neighbour (eV/Å) | energy above the relaxed shape (eV) |
| --- | --- | --- | --- | --- | --- |
| COC(=O)/C=N/C(=O)CC(=O)OC | C13–H22 | 1.086 | 1.195 | -2.695 | 0.163 |

COC(=O)/C=N/C(=O)CC(=O)OC

| atom | x (Å) | y (Å) | z (Å) | Fx (eV/Å) | Fy (eV/Å) | Fz (eV/Å) |
| --- | --- | --- | --- | --- | --- | --- |
| C1 | 3.905 | -1.428 | 1.245 | 0.002 | -0.011 | 0.025 |
| O2 | 2.841 | -0.571 | 0.809 | 0.014 | -0.004 | 0.003 |
| C3 | 1.905 | -0.360 | 1.727 | -0.020 | -0.001 | -0.002 |
| O4 | 1.900 | -0.832 | 2.836 | -0.003 | 0.000 | -0.005 |
| C5 | 0.810 | 0.550 | 1.263 | -0.002 | 0.000 | 0.026 |
| N6 | 0.871 | 1.144 | 0.146 | 0.002 | 0.006 | -0.019 |
| C7 | -0.156 | 2.044 | -0.198 | 0.016 | 0.026 | 0.009 |
| O8 | -0.273 | 3.123 | 0.325 | -0.010 | -0.021 | -0.017 |
| C9 | -1.009 | 1.577 | -1.353 | -0.005 | 0.002 | 0.005 |
| C10 | -1.926 | 0.462 | -0.916 | 0.031 | 0.009 | 0.048 |
| O11 | -2.062 | 0.093 | 0.222 | 0.008 | 0.006 | -0.020 |
| O12 | -2.583 | -0.054 | -1.957 | -0.126 | -0.073 | 0.041 |
| C13 | -3.509 | -1.097 | -1.617 | -1.681 | 0.955 | 1.474 |
| H14 | 4.576 | -1.508 | 0.399 | 0.001 | 0.001 | -0.007 |
| H15 | 4.411 | -0.991 | 2.101 | -0.008 | 0.001 | -0.014 |
| H16 | 3.511 | -2.402 | 1.523 | 0.005 | 0.008 | -0.007 |
| H17 | -0.015 | 0.658 | 1.964 | 0.005 | 0.001 | -0.002 |
| H18 | -0.385 | 1.226 | -2.174 | 0.003 | -0.006 | 0.006 |
| H19 | -1.611 | 2.411 | -1.705 | -0.005 | 0.006 | -0.002 |
| H20 | -3.947 | -1.411 | -2.556 | -0.064 | 0.040 | 0.035 |
| H21 | -2.986 | -1.919 | -1.137 | -0.055 | 0.029 | 0.082 |
| H22 | -4.348 | -0.676 | -0.877 | 1.887 | -0.972 | -1.660 |